**Conformers of CCN(C)/C=C\OC(F)(F)F (calculated, gas phase, atoms numbered as in the SMILES, hydrogens last, from a machine-learned potential, ±0.1 kcal/mol)**

conformer: shape, energy above the lowest (kcal/mol)
1: C1-C2-N3-C4 -69°; C2-N3-C5-C6 -155°; C5-C6-O7-C8 120°; C6-O7-C8-F9 58°, 0.00
2: C1-C2-N3-C4 -69°; C2-N3-C5-C6 -154°; C5-C6-O7-C8 -121°; C6-O7-C8-F9 -58°, 0.29
3: C1-C2-N3-C4 -104°; C2-N3-C5-C6 -14°; C5-C6-O7-C8 128°; C6-O7-C8-F9 -63°, 1.35
4: C1-C2-N3-C4 -54°; C2-N3-C5-C6 -10°; C5-C6-O7-C8 121°; C6-O7-C8-F9 58°, 1.47